**Reaction energies, computed (gas phase, 298.15 K, ±3 kJ/mol)**

reaction: reaction enthalpy (kJ/mol); Gibbs energy of reaction (kJ/mol)
- CC(C)(C)CSCS + chlorine (ClCl) ⇌ CC(C)(C)CSC(S)Cl + hydrogen chloride (Cl): -111.5; -108.7
- CC(C)(C)CSCS + methane (C) ⇌ isobutane (CC(C)C) + CCSCS: 20.8; 10.7
- CC(C)(C)CSCS + hydrogen peroxide (OO) ⇌ CC(C)(C)CS(=O)CS + water (O): -218.2; -211.9
- CC(C)(C)CSCS + chlorine (ClCl) ⇌ CC(C)(CCl)CSCS + hydrogen chloride (Cl): -119.2; -117.5
- CC(C)(C)CSCS(C)(=O)=O + hydrogen peroxide (OO) ⇌ CC(C)(C)CS(=O)CS(C)(=O)=O + water (O): -202.4; -196.0
- CC(C)(C)CSCS(C)(=O)=O + chlorine (ClCl) ⇌ CC(C)(C)CSC(Cl)S(C)(=O)=O + hydrogen chloride (Cl): -96.5; -93.9
- CC(C)(C)CSCS(C)(=O)=O + methane (C) ⇌ isobutane (CC(C)C) + CCSCS(C)(=O)=O: 21.7; 11.6
- CC(C)(C)CSCS(C)(=O)=O + chlorine (ClCl) ⇌ CC(C)(CCl)CSCS(C)(=O)=O + hydrogen chloride (Cl): -119.5; -116.9